## Conformers, calculated (isolated molecules, atoms numbered as in the SMILES, hydrogens last, ±0.4 kJ/mol)

### CP(C)(=O)Cc1ccncc1

conformer,shape,ΔE (kJ/mol)
1,C1-P2-C5-C6 -60°; P2-C5-C6-C7 115°,0.0
2,C1-P2-C5-C6 55°; P2-C5-C6-C7 -89°,1.1

### C[S@](=O)CP(C)(C)=O

conformer,shape,ΔE (kJ/mol)
1,C1-S2-C4-P5 66°; S2-C4-P5-C6 68°,0.0
2,C1-S2-C4-P5 -78°; S2-C4-P5-C6 180°,0.1
3,C1-S2-C4-P5 92°; S2-C4-P5-C6 -48°,6.9
4,C1-S2-C4-P5 179°; S2-C4-P5-C6 179°,7.9
5,C1-S2-C4-P5 -61°; S2-C4-P5-C6 113°,11.3

### CSCP(C)(C)=O

conformer,shape,ΔE (kJ/mol)
1,C1-S2-C3-P4 -74°; S2-C3-P4-C5 -175°,0.0
2,C1-S2-C3-P4 180°; S2-C3-P4-C5 -55°,4.9
3,C1-S2-C3-P4 -96°; S2-C3-P4-C5 53°,5.4
4,C1-S2-C3-P4 -170°; S2-C3-P4-C5 68°,13.4
5,C1-S2-C3-P4 101°; S2-C3-P4-C5 -60°,14.5

### C=C(C)CS

conformer,shape,ΔE (kJ/mol)
1,C1-C2-C4-S5 -112°; C2-C4-S5-H13 60°,0.0
2,C1-C2-C4-S5 -113°; C2-C4-S5-H13 -76°,4.0
3,C1-C2-C4-S5 2°; C2-C4-S5-H13 65°,4.8
4,C1-C2-C4-S5 -108°; C2-C4-S5-H13 -161°,5.5
5,C1-C2-C4-S5 0°; C2-C4-S5-H13 179°,8.6

### CN(C)CS

conformer,shape,ΔE (kJ/mol)
1,C1-N2-C4-S5 -63°; N2-C4-S5-H14 -79°,0.0
2,C1-N2-C4-S5 -169°; N2-C4-S5-H14 61°,8.4
3,C1-N2-C4-S5 64°; N2-C4-S5-H14 180°,9.4
4,C1-N2-C4-S5 68°; N2-C4-S5-H14 -90°,12.5

### CP(C)CS

conformer,shape,ΔE (kJ/mol)
1,C1-P2-C4-S5 -174°; P2-C4-S5-H14 -51°,0.0
2,C1-P2-C4-S5 52°; P2-C4-S5-H14 72°,0.5
3,C1-P2-C4-S5 51°; P2-C4-S5-H14 -180°,3.2
4,C1-P2-C4-S5 -172°; P2-C4-S5-H14 67°,3.6
5,C1-P2-C4-S5 76°; P2-C4-S5-H14 -171°,5.8